Calculated positions (bohr), relaxed positions (bohr), forces (hartree/bohr, ±0.00018) and work on the way back, half of force times distance (hartree), distorted molecules. Atoms in the order of the SMILES, hydrogens last

N#CCCC[C@@H](Br)C1CCC1

N1: at (3.081, -6.947, -3.007); relaxed (3.123, -6.826, -3.135); force (0.1444, -0.0193, -0.1777); work (0.0132)
C2: at (1.813, -6.759, -1.426); relaxed (1.846, -6.792, -1.364); force (-0.1539, 0.0203, 0.1778); work (0.0026)
C3: at (0.052, -6.632, 0.701); relaxed (0.198, -6.662, 0.854); force (0.1238, 0.0025, 0.0631); work (0.0138)
C4: at (-1.642, -4.608, 0.901); relaxed (-1.439, -4.279, 0.847); force (0.1155, 0.1198, -0.2026); work (0.0369)
C5: at (0.122, -1.775, 1.107); relaxed (0.135, -1.875, 0.894); force (0.0568, -0.0492, -0.0558); work (0.0088)
C6: at (-1.179, 0.745, 0.624); relaxed (-1.409, 0.536, 0.846); force (-0.1067, -0.1277, 0.0290); work (0.0288)
Br7: at (-3.505, 0.666, 3.983); relaxed (-3.454, 0.808, 3.943); force (0.0021, 0.0098, -0.0119); work (0.0010)
C8: at (0.234, 2.904, 0.712); relaxed (0.191, 2.876, 0.613); force (0.0603, 0.0814, -0.0303); work (-0.0009)
C9: at (-0.990, 5.534, 0.086); relaxed (-1.107, 5.453, 0.221); force (-0.0644, -0.0459, -0.0175); work (0.0044)
C10: at (0.893, 5.900, -1.940); relaxed (1.012, 6.134, -1.668); force (0.0888, 0.1324, 0.0279); work (0.0246)
C11: at (1.750, 3.280, -1.837); relaxed (1.576, 3.284, -1.937); force (-0.0471, -0.0545, -0.0805); work (0.0080)
H12: at (1.573, -6.802, 2.726); relaxed (1.386, -6.709, 2.538); force (-0.0454, 0.0094, -0.0587); work (0.0102)
H13: at (-0.957, -8.186, 0.898); relaxed (-0.976, -8.351, 0.882); force (-0.0387, -0.0849, 0.0007); work (0.0074)
H14: at (-2.632, -4.389, 2.239); relaxed (-2.670, -4.341, 2.494); force (-0.1342, 0.0086, 0.1982); work (0.0280)
H15: at (-2.972, -4.427, -0.768); relaxed (-2.647, -4.288, -0.824); force (0.0203, -0.0014, 0.0113); work (0.0029)
H16: at (1.678, -2.065, 2.682); relaxed (1.356, -1.857, 2.560); force (-0.0437, 0.0159, -0.0184); work (0.0098)
H17: at (1.606, -1.807, -0.669); relaxed (1.370, -1.832, -0.765); force (-0.0348, -0.0070, 0.0316); work (0.0027)
H18: at (-2.919, 0.265, -0.907); relaxed (-2.813, 0.481, -0.661); force (0.0551, 0.0289, 0.0371); work (0.0106)
H19: at (1.696, 3.130, 2.255); relaxed (1.528, 2.966, 2.183); force (-0.0238, -0.0097, -0.0104); work (0.0032)
H20: at (-2.880, 5.342, -0.946); relaxed (-2.918, 5.209, -0.737); force (0.0163, -0.0070, 0.0237); work (0.0026)
H21: at (-1.291, 6.508, 1.801); relaxed (-1.376, 6.649, 1.869); force (0.0030, 0.0289, 0.0077); work (0.0022)
H22: at (2.547, 7.164, -0.718); relaxed (2.560, 7.113, -0.730); force (-0.0330, -0.0286, -0.0370); work (0.0007)
H23: at (0.596, 7.251, -3.665); relaxed (0.492, 7.167, -3.363); force (0.0000, -0.0381, 0.0284); work (0.0059)
H24: at (0.674, 2.310, -3.795); relaxed (0.503, 2.456, -3.490); force (0.0246, 0.0126, 0.0602); work (0.0080)
H25: at (3.655, 2.657, -2.039); relaxed (3.534, 2.679, -2.076); force (0.0148, 0.0029, 0.0040); work (-0.0009)

Sum of the work: 0.2345 hartree. Energy above the relaxed shape: 0.2463 hartree

C=C(C)[C@@H](N)CCCO

C1: at (-0.765, 3.710, 3.689); relaxed (-0.765, 3.710, 3.689); force (0.0003, -0.0003, -0.0011); work (0.0000)
C2: at (0.123, 1.438, 3.042); relaxed (0.123, 1.438, 3.042); force (-0.0006, 0.0006, 0.0006); work (0.0000)
C3: at (0.954, -0.446, 4.994); relaxed (0.954, -0.446, 4.994); force (-0.0004, -0.0001, 0.0005); work (0.0000)
C4: at (0.336, 0.706, 0.288); relaxed (0.336, 0.706, 0.288); force (0.0001, -0.0009, 0.0004); work (0.0000)
N5: at (2.938, 0.159, -0.520); relaxed (2.938, 0.159, -0.520); force (-0.0005, -0.0007, -0.0007); work (0.0000)
C6: at (-1.369, -1.531, -0.364); relaxed (-1.369, -1.531, -0.364); force (0.0020, -0.0112, 0.0122); work (0.0000)
C7: at (-1.217, -2.449, -3.105); relaxed (-1.217, -2.449, -3.105); force (0.0107, -0.0030, 0.0383); work (0.0000)
C8: at (-1.241, -0.209, -4.728); relaxed (-1.363, -0.369, -5.088); force (-0.0491, -0.0585, -0.1442); work (0.0336)
O9: at (0.983, 0.835, -5.533); relaxed (0.983, 0.835, -5.533); force (0.0242, 0.0115, 0.0277); work (0.0000)
H10: at (-1.357, 5.057, 2.268); relaxed (-1.357, 5.057, 2.268); force (0.0001, -0.0002, 0.0003); work (0.0000)
H11: at (-0.927, 4.272, 5.646); relaxed (-0.927, 4.272, 5.646); force (-0.0001, 0.0002, 0.0004); work (0.0000)
H12: at (0.844, 0.366, 6.879); relaxed (0.844, 0.366, 6.879); force (0.0001, 0.0000, -0.0003); work (0.0000)
H13: at (2.898, -1.053, 4.675); relaxed (2.898, -1.053, 4.675); force (0.0003, -0.0001, -0.0001); work (0.0000)
H14: at (-0.225, -2.137, 4.957); relaxed (-0.225, -2.137, 4.957); force (0.0001, 0.0002, -0.0001); work (0.0000)
H15: at (-0.283, 2.329, -0.829); relaxed (-0.283, 2.329, -0.829); force (0.0000, 0.0004, 0.0006); work (0.0000)
H16: at (3.533, -1.515, 0.192); relaxed (3.533, -1.515, 0.192); force (-0.0001, 0.0000, 0.0001); work (0.0000)
H17: at (4.128, 1.506, 0.133); relaxed (4.128, 1.506, 0.133); force (0.0003, 0.0003, -0.0001); work (0.0000)
H18: at (-3.305, -0.963, 0.062); relaxed (-3.305, -0.963, 0.062); force (-0.0003, 0.0001, -0.0004); work (0.0000)
H19: at (-0.932, -3.112, 0.891); relaxed (-0.932, -3.112, 0.891); force (-0.0003, 0.0004, 0.0031); work (0.0000)
H20: at (-2.774, -3.770, -3.409); relaxed (-2.774, -3.770, -3.409); force (-0.0001, 0.0066, -0.0049); work (0.0000)
H21: at (0.523, -3.508, -3.424); relaxed (0.523, -3.508, -3.424); force (0.0002, 0.0006, -0.0006); work (0.0000)
H22: at (-1.976, -1.170, -6.885); relaxed (-1.976, -1.170, -6.885); force (0.0098, 0.0220, 0.0524); work (0.0000)
H23: at (-2.788, 1.030, -4.524); relaxed (-2.788, 1.030, -4.524); force (-0.0129, 0.0243, 0.0193); work (0.0000)
H24: at (2.026, 0.613, -4.041); relaxed (2.026, 0.613, -4.041); force (0.0162, 0.0078, -0.0033); work (0.0000)

Sum of the work: 0.0336 hartree. Energy above the relaxed shape: 0.0391 hartree